Reaction thermochemistry (computed, isolated molecules, 298.15 K, ±0.03 eV)

reaction	reaction enthalpy (eV)	ΔG (eV)
Cc1ccc(C(Cl)Cl)cc1 + water (O) = Cc1ccc(C(O)Cl)cc1 + hydrogen chloride (Cl)	-0.039	-0.015
Cc1ccc(C(Cl)Cl)cc1 + nitric acid (O[N+](=O)[O-]) = Cc1ccc(C(Cl)Cl)c([N+](=O)[O-])c1 + water (O)	-1.118	-1.045
CNC(=O)OCOC(C)=O + water (O) = acetic acid (CC(=O)O) + CNC(=O)OCO	-0.077	-0.117
CNC(=O)OCOC(C)=O + chlorine (ClCl) = CNC(=O)OC(Cl)OC(C)=O + hydrogen chloride (Cl)	-1.209	-1.180